Reaction enthalpies from bond strengths (calculated, gas phase, 298.15 K, bond dissociation enthalpies in kcal/mol, machine-learned potential, ±0.5 kcal/mol)

C#CCOC(=O)CC=C + OO → C=CCC(=O)OO + C#CCO: ΔH -1.8 kcal/mol
  broken: O-C in C#CCOC(=O)CC=C 74.8, O-O in OO 50.1
  formed: O-O in C=CCC(=O)OO 46.1, C-O in C#CCO 80.6